Interaction energies (calculated, gas phase, molecules kept rigid in the shapes that they have in contact, zero with the same shapes far apart, ±0.1 kcal/mol):

N#C[C@@H]1O[C@@H]1[SiH3] and dimethyl ether, COC, C···O

distance (Å),energy (kcal/mol)
2.57,-2.4
2.77,-5.0
2.97,-5.6
3.17,-5.2
3.37,-4.6
3.67,-3.6
3.97,-2.7
4.47,-1.7
4.97,-1.1
5.97,-0.5
6.97,-0.3
8.97,-0.1

SC1=CCCC1 and chloromethane, CCl, S···Cl

distance (Å),energy (kcal/mol)
3.51,-2.8
3.71,-4.0
3.91,-4.3
4.11,-4.1
4.31,-3.7
4.61,-3.0
4.91,-2.4
5.41,-1.5
5.91,-1.0
6.91,-0.4
7.91,-0.2
9.91,-0.1